**Conformers of C/N=C(\Cc1cccs1)C(C)=O, calculated (gas phase, atoms numbered as in the SMILES, hydrogens last, ±0.1 kcal/mol)**

| conformer | shape | energy above the lowest (kcal/mol) |
| --- | --- | --- |
| 1 | N2-C3-C4-C5 91°; C3-C4-C5-C6 88°; N2-C3-C10-C11 -2° | 0.00 |
| 2 | N2-C3-C4-C5 96°; C3-C4-C5-C6 81°; N2-C3-C10-C11 -5° | 0.25 |
| 3 | N2-C3-C4-C5 82°; C3-C4-C5-C6 -110°; N2-C3-C10-C11 4° | 0.39 |